# Acidities, computed (isolated molecules, 298.15 K, from a machine-learned potential, ±0.6 kcal/mol)

## Nc1ccc(C(N)Cc2ccc(F)cc2)cc1

| ion formed | atom | deprotonation enthalpy (kcal/mol) |
| --- | --- | --- |
| [NH-]c1ccc(C(N)Cc2ccc(F)cc2)cc1 | N | 362.3 |
| [NH-]C(Cc1ccc(F)cc1)c1ccc(N)cc1 | N | 383.4 |

## C#Cc1cc(CN)nc(C(C)=O)n1

| ion formed | atom | deprotonation enthalpy (kcal/mol) |
| --- | --- | --- |
| [C-]#Cc1cc(CN)nc(C(C)=O)n1 | C | 355.3 |
| C#Cc1cc(CN)nc(C([CH2-])=O)n1 | C | 359.1 |

## C#CCCN(C)C=C

| ion formed | atom | deprotonation enthalpy (kcal/mol) |
| --- | --- | --- |
| [C-]#CCCN(C)C=C | C | 376.8 |